# Calculated tautomers (isolated molecules, 298.15 K, machine-learned potential, ±0.5 kcal/mol)

tautomer A: tautomer B, ΔH (A to B) (kcal/mol), ΔG (A to B) (kcal/mol)
COC(=O)c1ccc(N)nn1: COC(=O)c1ccc(=N)[nH]n1, 6.8, 6.9
COC(=O)c1ccc(N)nn1: COC(O)=C1C=CC(=N)N=N1, 34.7, 34.9
COC(=O)c1ccc(N)nn1: COC(=O)C1C=CC(=N)N=N1, 34.1, 34.0